Computed conformers (isolated molecules, atoms numbered as in the SMILES, hydrogens last, machine-learned potential, ±0.004 eV)

C#C[C@H]1C[N@@]1CC(=O)O:

conformer: shape, relative energy (eV)
- 1: C4-N5-C6-C7 171°; N5-C6-C7-O8 -166°; C6-C7-O9-H16 -2°; hydrogen bond O9-H···N5 1.96 Å, 0.000
- 2: C4-N5-C6-C7 -106°; N5-C6-C7-O8 165°; C6-C7-O9-H16 2°; hydrogen bond O9-H···N5 1.96 Å, 0.001
- 3: C4-N5-C6-C7 -80°; N5-C6-C7-O8 19°; C6-C7-O9-H16 -177°, 0.017
- 4: C4-N5-C6-C7 152°; N5-C6-C7-O8 -8°; C6-C7-O9-H16 179°, 0.021
- 5: C4-N5-C6-C7 156°; N5-C6-C7-O8 170°; C6-C7-O9-H16 -178°, 0.047

C/C(=C/C(=O)O)CO:

- 1: C2-C3-C4-O5 12°; C3-C4-O6-H13 -179°; C1-C2-C7-O8 109°; C2-C7-O8-H16 74°; hydrogen bond O8-H···O5 1.98 Å, 0.000
- 2: C2-C3-C4-O5 1°; C3-C4-O6-H13 180°; C1-C2-C7-O8 0°; C2-C7-O8-H16 180°, 0.083
- 3: C2-C3-C4-O5 164°; C3-C4-O6-H13 -180°; C1-C2-C7-O8 -96°; C2-C7-O8-H16 -72°, 0.129

C/C(=C\C(=O)O)CO:

- 1: C2-C3-C4-O5 7°; C3-C4-O6-H13 -180°; C1-C2-C7-O8 -174°; C2-C7-O8-H16 67°, 0.000
- 2: C2-C3-C4-O5 -1°; C3-C4-O6-H13 180°; C1-C2-C7-O8 180°; C2-C7-O8-H16 -180°, 0.016
- 3: C2-C3-C4-O5 2°; C3-C4-O6-H13 180°; C1-C2-C7-O8 -51°; C2-C7-O8-H16 171°, 0.062
- 4: C2-C3-C4-O5 1°; C3-C4-O6-H13 -180°; C1-C2-C7-O8 -55°; C2-C7-O8-H16 71°, 0.068
- 5: C2-C3-C4-O5 174°; C3-C4-O6-H13 -180°; C1-C2-C7-O8 174°; C2-C7-O8-H16 -66°, 0.071

COc1ccc(CC#Cc2ccc(N)cc2)cc1:

- 1: C1-O2-C3-C4 180°; C5-C6-C7-C8 -172°; C12-C13-N14-H28 -157°, 0.000
- 2: C1-O2-C3-C4 179°; C5-C6-C7-C8 -35°; C12-C13-N14-H28 157°, 0.016
- 3: C1-O2-C3-C4 -179°; C5-C6-C7-C8 47°; C12-C13-N14-H28 157°, 0.017
- 4: C1-O2-C3-C4 179°; C5-C6-C7-C8 -54°; C12-C13-N14-H28 -156°, 0.018
- 5: C1-O2-C3-C4 1°; C5-C6-C7-C8 -125°; C12-C13-N14-H28 26°, 0.023

C=C[C@H](S)[C@]1(S(=O)(=O)[C@H](NO)C(=O)O)C[C@]1(C)/C=N\O:

- 1: C1-C2-C3-S4 23°; C2-C3-S4-H25 173°; C2-C3-C5-S6 -155°; C3-C5-S6-O7 -157°; C5-S6-C9-N10 -69°; hydrogen bond O11-H···O13 2.06 Å; hydrogen bond O14-H···O7 1.80 Å, 0.000
- 2: C1-C2-C3-S4 -104°; C2-C3-S4-H25 -41°; C2-C3-C5-S6 -70°; C3-C5-S6-O7 -159°; C5-S6-C9-N10 -115°, 0.020
- 3: C1-C2-C3-S4 102°; C2-C3-S4-H25 -47°; C2-C3-C5-S6 -70°; C3-C5-S6-O7 -150°; C5-S6-C9-N10 -105°; hydrogen bond O11-H···O8 1.87 Å; hydrogen bond O14-H···O11 1.77 Å, 0.055
- 4: C1-C2-C3-S4 -94°; C2-C3-S4-H25 -44°; C2-C3-C5-S6 -64°; C3-C5-S6-O7 78°; C5-S6-C9-N10 -58°, 0.150
- 5: C1-C2-C3-S4 -117°; C2-C3-S4-H25 43°; C2-C3-C5-S6 47°; C3-C5-S6-O7 -49°; C5-S6-C9-N10 66°, 0.166

C=C[C@H](S)[C@]1(S(=O)(=O)[C@H](NO)C(=O)O)C[C@@]1(C)/C=N\O:

- 1: C1-C2-C3-S4 -6°; C2-C3-S4-H25 46°; C2-C3-C5-S6 51°; C3-C5-S6-O7 -48°; C5-S6-C9-N10 56°; hydrogen bond N10-H···O13 2.17 Å; hydrogen bond O14-H···O7 1.83 Å, 0.000
- 2: C1-C2-C3-S4 -9°; C2-C3-S4-H25 64°; C2-C3-C5-S6 -93°; C3-C5-S6-O7 -172°; C5-S6-C9-N10 90°; hydrogen bond O11-H···O8 2.13 Å, 0.040
- 3: C1-C2-C3-S4 -17°; C2-C3-S4-H25 170°; C2-C3-C5-S6 -91°; C3-C5-S6-O7 -170°; C5-S6-C9-N10 100°; hydrogen bond N10-H···O8 2.21 Å, 0.054
- 4: C1-C2-C3-S4 -23°; C2-C3-S4-H25 -58°; C2-C3-C5-S6 72°; C3-C5-S6-O7 102°; C5-S6-C9-N10 -148°, 0.139
- 5: C1-C2-C3-S4 142°; C2-C3-S4-H25 167°; C2-C3-C5-S6 -90°; C3-C5-S6-O7 67°; C5-S6-C9-N10 89°; hydrogen bond O11-H···O7 2.10 Å, 0.175